## Computed conformers (isolated molecules, atoms numbered as in the SMILES, hydrogens last, machine-learned potential, ±0.1 kcal/mol)

### C[S@](=O)CC(=O)[C@@H](O)c1ccc(F)cc1

conformer	shape	relative energy (kcal/mol)
1	C1-S2-C4-C5 69°; S2-C4-C5-O6 -87°; C4-C5-C7-O8 -28°; C5-C7-O8-H22 -50°; C5-C7-C9-C10 -111°; hydrogen bond O8-H···O3 1.83 Å	0.00
2	C1-S2-C4-C5 44°; S2-C4-C5-O6 -104°; C4-C5-C7-O8 -74°; C5-C7-O8-H22 60°; C5-C7-C9-C10 69°; hydrogen bond O8-H···O3 1.74 Å	2.26
3	C1-S2-C4-C5 -180°; S2-C4-C5-O6 103°; C4-C5-C7-O8 -180°; C5-C7-O8-H22 -6°; C5-C7-C9-C10 96°; hydrogen bond O8-H···O6 1.99 Å	2.98

### CS[C@H](O)C(=O)CC(C)=O

conformer	shape	relative energy (kcal/mol)
1	C1-S2-C3-O4 56°; S2-C3-O4-H15 -103°; S2-C3-C5-O6 106°; C3-C5-C7-C8 -93°; C5-C7-C8-C9 -89°; hydrogen bond O4-H···O6 2.05 Å	0.00
2	C1-S2-C3-O4 69°; S2-C3-O4-H15 -111°; S2-C3-C5-O6 114°; C3-C5-C7-C8 142°; C5-C7-C8-C9 92°; hydrogen bond O4-H···O6 2.00 Å	0.56
3	C1-S2-C3-O4 -64°; S2-C3-O4-H15 -107°; S2-C3-C5-O6 122°; C3-C5-C7-C8 -40°; C5-C7-C8-C9 149°; hydrogen bond O4-H···O6 2.02 Å	0.90
4	C1-S2-C3-O4 -65°; S2-C3-O4-H15 -92°; S2-C3-C5-O6 108°; C3-C5-C7-C8 -84°; C5-C7-C8-C9 -95°; hydrogen bond O4-H···O6 2.12 Å	1.03

### CS[C@H](O)C(=O)CC=O

conformer	shape	relative energy (kcal/mol)
1	C1-S2-C3-O4 56°; S2-C3-O4-H14 -112°; S2-C3-C5-O6 115°; C3-C5-C7-C8 109°; C5-C7-C8-O9 5°; hydrogen bond O4-H···O6 2.00 Å	0.00
2	C1-S2-C3-O4 58°; S2-C3-O4-H14 -110°; S2-C3-C5-O6 110°; C3-C5-C7-C8 -76°; C5-C7-C8-O9 7°; hydrogen bond O4-H···O6 2.01 Å	0.14
3	C1-S2-C3-O4 -62°; S2-C3-O4-H14 -102°; S2-C3-C5-O6 116°; C3-C5-C7-C8 -64°; C5-C7-C8-O9 4°; hydrogen bond O4-H···O6 2.04 Å	1.17
4	C1-S2-C3-O4 -63°; S2-C3-O4-H14 -102°; S2-C3-C5-O6 118°; C3-C5-C7-C8 -54°; C5-C7-C8-O9 -3°; hydrogen bond O4-H···O6 2.04 Å	1.19

### CS[C@H](O)C(=O)COC(F)(F)F

conformer	shape	relative energy (kcal/mol)
1	C1-S2-C3-O4 52°; S2-C3-O4-H17 -100°; S2-C3-C5-O6 105°; C3-C5-C7-O8 -22°; C5-C7-O8-C9 169°; hydrogen bond O4-H···O6 2.06 Å	0.00
2	C1-S2-C3-O4 -69°; S2-C3-O4-H17 -88°; S2-C3-C5-O6 105°; C3-C5-C7-O8 -28°; C5-C7-O8-C9 169°; hydrogen bond O4-H···O6 2.16 Å	1.38
3	C1-S2-C3-O4 61°; S2-C3-O4-H17 -115°; S2-C3-C5-O6 117°; C3-C5-C7-O8 -160°; C5-C7-O8-C9 88°; hydrogen bond O4-H···O6 2.01 Å	1.42
4	C1-S2-C3-O4 -63°; S2-C3-O4-H17 -104°; S2-C3-C5-O6 118°; C3-C5-C7-O8 -167°; C5-C7-O8-C9 91°; hydrogen bond O4-H···O6 2.05 Å	2.55
5	C1-S2-C3-O4 -62°; S2-C3-O4-H17 -101°; S2-C3-C5-O6 115°; C3-C5-C7-O8 -172°; C5-C7-O8-C9 -177°; hydrogen bond O4-H···O6 2.05 Å	2.71

### CS[C@H](O)C(=O)Cc1ccc(N)cc1

conformer	shape	relative energy (kcal/mol)
1	C1-S2-C3-O4 64°; S2-C3-O4-H19 -114°; S2-C3-C5-O6 116°; C3-C5-C7-C8 110°; C5-C7-C8-C9 67°; hydrogen bond O4-H···O6 1.97 Å	0.00
2	C1-S2-C3-O4 61°; S2-C3-O4-H19 -110°; S2-C3-C5-O6 112°; C3-C5-C7-C8 -55°; C5-C7-C8-C9 -73°; hydrogen bond O4-H···O6 1.98 Å	0.41
3	C1-S2-C3-O4 -63°; S2-C3-O4-H19 -100°; S2-C3-C5-O6 114°; C3-C5-C7-C8 -51°; C5-C7-C8-C9 -74°; hydrogen bond O4-H···O6 2.03 Å	1.11

### CS[C@H](O)C(=O)Cc1ccc([N+](=O)[O-])cc1

conformer	shape	relative energy (kcal/mol)
1	C1-S2-C3-O4 62°; S2-C3-O4-H21 -111°; S2-C3-C5-O6 114°; C3-C5-C7-C8 113°; C5-C7-C8-C9 67°; hydrogen bond O4-H···O6 2.00 Å	0.00
2	C1-S2-C3-O4 62°; S2-C3-O4-H21 -110°; S2-C3-C5-O6 112°; C3-C5-C7-C8 -61°; C5-C7-C8-C9 106°; hydrogen bond O4-H···O6 2.00 Å	1.18
3	C1-S2-C3-O4 56°; S2-C3-O4-H21 -106°; S2-C3-C5-O6 107°; C3-C5-C7-C8 -84°; C5-C7-C8-C9 -69°; hydrogen bond O4-H···O6 2.03 Å	1.19
4	C1-S2-C3-O4 -62°; S2-C3-O4-H21 -100°; S2-C3-C5-O6 114°; C3-C5-C7-C8 -51°; C5-C7-C8-C9 -77°; hydrogen bond O4-H···O6 2.05 Å	1.70
5	C1-S2-C3-O4 -63°; S2-C3-O4-H21 -94°; S2-C3-C5-O6 107°; C3-C5-C7-C8 156°; C5-C7-C8-C9 -99°; hydrogen bond O4-H···O6 2.09 Å	2.66